Relaxed molecules, calculated positions (Å). Atoms in the order of the SMILES, hydrogens last

atom x y z
C1 -0.835 -1.081 -1.262
C2 -0.135 0.226 -1.440
N3 0.659 0.793 -0.627
C4 1.042 0.196 0.575
O5 1.810 -0.734 0.647
C6 0.538 0.908 1.808
Br7 -1.395 0.742 1.924
H8 -0.567 -1.746 -2.084
H9 -1.911 -0.921 -1.311
H10 -0.582 -1.559 -0.320
H11 -0.330 0.759 -2.367
H12 0.955 0.445 2.693
H13 0.751 1.970 1.765

Bonds of each atom but hydrogen, with their lengths:
C1: C2 1.493, H8 1.091, H9 1.089, H10 1.086
C2: C1 1.493, N3 1.270, H11 1.087
N3: C2 1.270, C4 1.396
C4: N3 1.396, O5 1.208, C6 1.510
O5: C4 1.208
C6: C4 1.510, Br7 1.944, H12 1.082, H13 1.084
Br7: C6 1.944

Double bonds: C2=N3, C4=O5

SMILES: C/C=N\C(=O)CBr


atom x y z
C1 -1.086 2.846 -0.116
C2 0.122 2.289 -0.178
C3 0.742 1.488 0.923
C4 1.031 0.061 0.497
F5 1.820 -0.534 1.487
C6 -0.209 -0.786 0.318
C7 0.126 -2.154 -0.196
C8 -0.740 -2.843 -1.147
O9 0.465 -2.210 -1.587
H10 -1.485 3.417 -0.942
H11 -1.704 2.749 0.767
H12 0.712 2.407 -1.081
H13 0.092 1.477 1.800
H14 1.692 1.936 1.220
H15 1.625 0.049 -0.420
H16 -0.720 -0.861 1.281
H17 -0.877 -0.290 -0.386
H18 0.774 -2.754 0.432
H19 -0.729 -3.924 -1.200
H20 -1.653 -2.359 -1.471

Bonds of each atom but hydrogen, with their lengths:
C1: C2 1.332, H10 1.081, H11 1.082
C2: C1 1.332, C3 1.496, H12 1.085
C3: C2 1.496, C4 1.517, H13 1.092, H14 1.092
C4: C3 1.517, F5 1.399, C6 1.512, H15 1.093
F5: C4 1.399
C6: C4 1.512, C7 1.499, H16 1.093, H17 1.090
C7: C6 1.499, C8 1.459, O9 1.433, H18 1.084
C8: C7 1.459, O9 1.430, H19 1.082, H20 1.083
O9: C7 1.433, C8 1.430

Double bond: C1=C2

SMILES: C=CC[C@@H](F)C[C@H]1CO1


atom x y z
C1 1.394 -2.008 -2.516
S2 0.020 -1.048 -1.850
C3 0.933 -0.010 -0.656
C4 1.789 0.895 -1.509
O5 2.968 0.713 -1.689
C6 -0.062 0.758 0.146
C7 -0.238 0.586 1.452
S8 -1.416 1.606 2.306
C9 -2.510 0.257 2.773
O10 -2.126 2.401 1.280
H11 1.831 -2.635 -1.742
H12 0.971 -2.637 -3.295
H13 2.156 -1.363 -2.945
H14 1.566 -0.643 -0.037
H15 1.242 1.710 -2.011
H16 -0.684 1.490 -0.362
H17 0.337 -0.104 2.059
H18 -2.867 -0.222 1.865
H19 -3.335 0.701 3.326
H20 -1.970 -0.446 3.406

Bonds of each atom but hydrogen, with their lengths:
C1: S2 1.804, H11 1.088, H12 1.087, H13 1.087
S2: C1 1.804, C3 1.827
C3: S2 1.827, C4 1.510, C6 1.491, H14 1.088
C4: C3 1.510, O5 1.206, H15 1.102
O5: C4 1.206
C6: C3 1.491, C7 1.329, H16 1.087
C7: C6 1.329, S8 1.777, H17 1.084
S8: C7 1.777, C9 1.799, O10 1.479
C9: S8 1.799, H18 1.087, H19 1.088, H20 1.089
O10: S8 1.479

Double bonds: C4=O5, C6=C7, S8=O10

SMILES: CS[C@@H](C=O)/C=C/[S@](C)=O